**Electron affinities of radicals, calculated (isolated molecules, 298.15 K, ±0.6 kcal/mol)**

radical,anion,electron affinity (kcal/mol)
O=C[CH]C(=O)Nc1cccc(S)c1,O=C[CH-]C(=O)Nc1cccc(S)c1,76.4
O=CCC(=O)[N]c1cccc(S)c1,O=CCC(=O)[N-]c1cccc(S)c1,75.0
O=CCC(=O)Nc1cccc([S])c1,O=CCC(=O)Nc1cccc([S-])c1,59.7
FC(F)C1[N]CCCO1,FC(F)C1[N-]CCCO1,38.9